# Computed bond dissociation enthalpy by substituent (gas phase, 298.15 K, from a machine-learned potential, ±1.9 kJ/mol)

substituent: molecule | product | bond dissociation enthalpy (kJ/mol)
hydroxy: NC(CO)CC(=O)O | [NH]C(CO)CC(=O)O + [H] | 424.8
carboxy: NC(CC(=O)O)CC(=O)O | [NH]C(CC(=O)O)CC(=O)O + [H] | 425.5
methoxy: COCC(N)CC(=O)O | COCC([NH])CC(=O)O + [H] | 428.8
methyl: CCC(N)CC(=O)O | CCC([NH])CC(=O)O + [H] | 426.4
dimethylamino: CN(C)CC(N)CC(=O)O | CN(C)CC([NH])CC(=O)O + [H] | 429.3
acetyl: CC(=O)CC(N)CC(=O)O | CC(=O)CC([NH])CC(=O)O + [H] | 428.6
bromo: NC(CBr)CC(=O)O | [NH]C(CBr)CC(=O)O + [H] | 432.0
mercapto: NC(CS)CC(=O)O | [NH]C(CS)CC(=O)O + [H] | 428.2